# Conformers (calculated, isolated molecules, atoms numbered as in the SMILES, hydrogens last, machine-learned potential, ±0.1 kcal/mol)

## C[C@H](O)O[C@@H](c1ncno1)N1CC[C@@H]1SC1CCCCC1

conformer	shape	ΔE (kcal/mol)
1	C1-C2-O3-H26 171°; C1-C2-O4-C5 -141°; C2-O4-C5-C6 -65°; O4-C5-C6-N7 34°; O4-C5-N11-C12 70°; S15 on C16 equatorial; hydrogen bond O3-H···N7 1.99 Å	0.00
2	C1-C2-O3-H26 170°; C1-C2-O4-C5 -165°; C2-O4-C5-C6 116°; O4-C5-C6-N7 -23°; O4-C5-N11-C12 -56°; S15 on C16 equatorial	0.69
3	C1-C2-O3-H26 -49°; C1-C2-O4-C5 -167°; C2-O4-C5-C6 80°; O4-C5-C6-N7 -98°; O4-C5-N11-C12 -46°; S15 on C16 axial	1.83
4	C1-C2-O3-H26 -51°; C1-C2-O4-C5 -167°; C2-O4-C5-C6 77°; O4-C5-C6-N7 -135°; O4-C5-N11-C12 74°; S15 on C16 equatorial	2.06
5	C1-C2-O3-H26 -51°; C1-C2-O4-C5 -167°; C2-O4-C5-C6 75°; O4-C5-C6-N7 30°; O4-C5-N11-C12 77°; S15 on C16 axial	3.00

## C[C@H](O)O[C@]1(C(F)F)C[C@H]1N

conformer	shape	ΔE (kcal/mol)
1	C1-C2-O3-H16 -52°; C1-C2-O4-C5 -147°; C2-O4-C5-C6 94°; O4-C5-C6-F7 60°; C9-C10-N11-H21 158°	0.00
2	C1-C2-O3-H16 175°; C1-C2-O4-C5 -144°; C2-O4-C5-C6 -77°; O4-C5-C6-F7 65°; C9-C10-N11-H21 159°	0.37
3	C1-C2-O3-H16 -56°; C1-C2-O4-C5 -167°; C2-O4-C5-C6 -76°; O4-C5-C6-F7 -48°; C9-C10-N11-H21 29°	2.34
4	C1-C2-O3-H16 -53°; C1-C2-O4-C5 -148°; C2-O4-C5-C6 96°; O4-C5-C6-F7 -60°; C9-C10-N11-H21 -91°	2.84
5	C1-C2-O3-H16 162°; C1-C2-O4-C5 164°; C2-O4-C5-C6 -98°; O4-C5-C6-F7 -63°; C9-C10-N11-H21 -88°	3.39

## C[C@H](O)O[C@]1(C(F)F)C[C@@H]1N

conformer	shape	ΔE (kcal/mol)
1	C1-C2-O3-H16 -141°; C1-C2-O4-C5 -156°; C2-O4-C5-C6 132°; O4-C5-C6-F7 66°; C9-C10-N11-H21 -152°; hydrogen bond O3-H···N11 1.90 Å	0.00
2	C1-C2-O3-H16 -57°; C1-C2-O4-C5 -159°; C2-O4-C5-C6 -68°; O4-C5-C6-F7 -61°; C9-C10-N11-H21 86°	1.30
3	C1-C2-O3-H16 164°; C1-C2-O4-C5 -152°; C2-O4-C5-C6 -73°; O4-C5-C6-F7 -168°; C9-C10-N11-H21 -38°	1.85
4	C1-C2-O3-H16 164°; C1-C2-O4-C5 170°; C2-O4-C5-C6 66°; O4-C5-C6-F7 168°; C9-C10-N11-H21 65°; hydrogen bond N11-H···O4 2.22 Å	2.34
5	C1-C2-O3-H16 175°; C1-C2-O4-C5 -142°; C2-O4-C5-C6 -79°; O4-C5-C6-F7 -55°; C9-C10-N11-H21 -167°	2.96

## C[C@H](O)O[C@@]1(C(F)F)C[C@H]1N

conformer	shape	ΔE (kcal/mol)
1	C1-C2-O3-H16 -176°; C1-C2-O4-C5 -134°; C2-O4-C5-C6 91°; O4-C5-C6-F7 -69°; C9-C10-N11-H21 176°; hydrogen bond O3-H···N11 2.00 Å	0.00
2	C1-C2-O3-H16 -72°; C1-C2-O4-C5 161°; C2-O4-C5-C6 58°; O4-C5-C6-F7 180°; C9-C10-N11-H21 19°; hydrogen bond O3-H···N11 2.00 Å	0.75
3	C1-C2-O3-H16 177°; C1-C2-O4-C5 -145°; C2-O4-C5-C6 80°; O4-C5-C6-F7 -70°; C9-C10-N11-H21 9°; hydrogen bond O3-H···N11 1.96 Å	1.79
4	C1-C2-O3-H16 -148°; C1-C2-O4-C5 60°; C2-O4-C5-C6 -126°; O4-C5-C6-F7 -168°; C9-C10-N11-H21 -87°; hydrogen bond O3-H···N11 2.04 Å	2.31
5	C1-C2-O3-H16 -55°; C1-C2-O4-C5 -164°; C2-O4-C5-C6 -76°; O4-C5-C6-F7 -174°; C9-C10-N11-H21 45°	2.34

## C[C@H](O)O[C@@]1(C(F)F)C[C@@H]1N

conformer	shape	ΔE (kcal/mol)
1	C1-C2-O3-H16 175°; C1-C2-O4-C5 -145°; C2-O4-C5-C6 -79°; O4-C5-C6-F7 -53°; C9-C10-N11-H21 -160°	0.00
2	C1-C2-O3-H16 -52°; C1-C2-O4-C5 -146°; C2-O4-C5-C6 91°; O4-C5-C6-F7 58°; C9-C10-N11-H21 80°	0.34
3	C1-C2-O3-H16 158°; C1-C2-O4-C5 169°; C2-O4-C5-C6 58°; O4-C5-C6-F7 -73°; C9-C10-N11-H21 -161°	0.37
4	C1-C2-O3-H16 -176°; C1-C2-O4-C5 -116°; C2-O4-C5-C6 79°; O4-C5-C6-F7 -66°; C9-C10-N11-H21 -157°	2.62

## C[C@H](O)O[C@H]1CCN[C@H](CCc2nn(Cc3nnno3)cc2Cl)S1

conformer	shape	ΔE (kcal/mol)
1	C1-C2-O3-H29 177°; C1-C2-O4-C5 -152°; C2-O4-C5-C6 173°; N8-C9-C10-C11 63°; C9-C10-C11-C12 178°; O4 on C5 axial; C10 on C9 equatorial	0.00
2	C1-C2-O3-H29 178°; C1-C2-O4-C5 -142°; C2-O4-C5-C6 -171°; N8-C9-C10-C11 80°; C9-C10-C11-C12 65°	0.94
3	C1-C2-O3-H29 -60°; C1-C2-O4-C5 -170°; C2-O4-C5-C6 98°; N8-C9-C10-C11 -49°; C9-C10-C11-C12 -64°; O4 on C5 axial; C10 on C9 equatorial	3.06
4	C1-C2-O3-H29 177°; C1-C2-O4-C5 -155°; C2-O4-C5-C6 171°; N8-C9-C10-C11 56°; C9-C10-C11-C12 -78°	4.68
5	C1-C2-O3-H29 -23°; C1-C2-O4-C5 65°; C2-O4-C5-C6 143°; N8-C9-C10-C11 63°; C9-C10-C11-C12 180°; O4 on C5 axial; C10 on C9 equatorial	5.53